Computed bond lengths and angles (gas phase, atoms numbered as in the SMILES, hydrogens last)

CO[C@@H]1CC[C@@H]2[C@@H]3SCC[C@H](P(C)C)[C@H]3C[C@H](F)[C@H]21:

bond     length (Å)
C1-O2    1.412
O2-C3    1.414
C3-C4    1.536
C4-C5    1.530
C5-C6    1.524
C6-C7    1.534
C7-S8    1.811
S8-C9    1.806
C9-C10   1.524
C10-C11  1.532
C11-P12  1.869
P12-C13  1.839
P12-C14  1.838
C11-C15  1.537
C15-C16  1.530
C16-C17  1.529
C17-F18  1.403
C17-C19  1.514
C19-C3   1.545
C19-C6   1.531
C15-C7   1.544
C1-H20   1.091
C1-H21   1.095
C1-H22   1.086
C3-H23   1.098
C4-H24   1.087
C4-H25   1.092
C5-H26   1.092
C5-H27   1.089
C6-H28   1.097
C7-H29   1.095
C9-H30   1.090
C9-H31   1.093
C10-H32  1.093
C10-H33  1.091
C11-H34  1.099
C13-H35  1.090
C13-H36  1.091
C13-H37  1.090
C14-H38  1.090
C14-H39  1.090
C14-H40  1.089
C15-H41  1.095
C16-H42  1.089
C16-H43  1.093
C17-H44  1.093
C19-H45  1.094

angle      value (degrees)
C1-O2-C3   112.8
O2-C3-C4   107.4
O2-C3-C19  112.7
C4-C3-C19  105.0
C3-C4-C5   105.2
C4-C5-C6   101.1
C5-C6-C7   121.1
C5-C6-C19  103.2
C7-C6-C19  111.3
C6-C7-S8   112.6
C6-C7-C15  110.5
S8-C7-C15  110.4
C7-S8-C9   95.1
S8-C9-C10  113.9

C=Cc1cccnc1C(/C=N\O)=N/O:

bond     length (Å)
C1=C2    1.336
C2-C3    1.469
C3:C4    1.396
C4:C5    1.384
C5:C6    1.390
C6:N7    1.331
N7:C8    1.337
C8-C9    1.483
C9-C10   1.478
C10=N11  1.276
N11-O12  1.397
C9=N13   1.282
N13-O14  1.396
C8:C3    1.403
C1-H15   1.082
C1-H16   1.080
C2-H17   1.082
C4-H18   1.081
C5-H19   1.080
C6-H20   1.082
C10-H21  1.080
O12-H22  0.960
O14-H23  0.960

angle       value (degrees)
C1-C2-C3    124.2
C2-C3-C4    121.0
C2-C3-C8    122.4
C4-C3-C8    116.5
C3-C4-C5    120.1
C4-C5-C6    118.4
C5-C6-N7    123.0
C6-N7-C8    118.1
N7-C8-C9    113.2
N7-C8-C3    123.9
C9-C8-C3    122.9
C8-C9-C10   119.9
C8-C9-N13   117.2
C10-C9-N13  122.6

C=Cc1cccnc1C(/C=N\O)=N\O:

bond     length (Å)
C1=C2    1.335
C2-C3    1.468
C3:C4    1.397
C4:C5    1.383
C5:C6    1.391
C6:N7    1.331
N7:C8    1.337
C8-C9    1.492
C9-C10   1.466
C10=N11  1.289
N11-O12  1.365
C9=N13   1.289
N13-O14  1.388
C8:C3    1.402
C1-H15   1.081
C1-H16   1.079
C2-H17   1.083
C4-H18   1.081
C5-H19   1.080
C6-H20   1.082
C10-H21  1.080
O12-H22  0.978
O14-H23  0.961

angle       value (degrees)
C1-C2-C3    125.0
C2-C3-C4    122.1
C2-C3-C8    121.5
C4-C3-C8    116.4
C3-C4-C5    120.0
C4-C5-C6    118.6
C5-C6-N7    122.9
C6-N7-C8    117.9
N7-C8-C9    113.1
N7-C8-C3    124.2
C9-C8-C3    122.6
C8-C9-C10   116.7
C8-C9-N13   124.6
C10-C9-N13  118.6

C=C[C@@H](Cc1ccccc1)N/C=C/[C@H]1CO1:

bond     length (Å)
C1=C2    1.331
C2-C3    1.506
C3-C4    1.539
C4-C5    1.505
C5:C6    1.396
C6:C7    1.392
C7:C8    1.390
C8:C9    1.391
C9:C10   1.390
C3-N11   1.450
N11-C12  1.381
C12=C13  1.342
C13-C14  1.468
C14-C15  1.463
C15-O16  1.429
C10:C5   1.397
O16-C14  1.443
C1-H17   1.083
C1-H18   1.080
C2-H19   1.085
C3-H20   1.093
C4-H21   1.090
C4-H22   1.090
C6-H23   1.083
C7-H24   1.081
C8-H25   1.081
C9-H26   1.081
C10-H27  1.082
N11-H28  1.007
C12-H29  1.084
C13-H30  1.081
C14-H31  1.085
C15-H32  1.083
C15-H33  1.084

angle       value (degrees)
C1-C2-C3    123.8
C2-C3-C4    112.2
C2-C3-N11   112.7
C4-C3-N11   109.0
C3-C4-C5    113.9
C4-C5-C6    120.6
C4-C5-C10   121.0
C6-C5-C10   118.4
C5-C6-C7    120.9
C6-C7-C8    120.1
C7-C8-C9    119.6
C8-C9-C10   120.2
C9-C10-C5   120.9
C3-N11-C12  121.1

O=C(OCNc1ccc2[nH]nnc2c1)[C@@H]1OCCc2nccnc21:

bond     length (Å)
O1=C2    1.205
C2-O3    1.334
O3-C4    1.456
C4-N5    1.414
N5-C6    1.403
C6:C7    1.423
C7:C8    1.375
C8:C9    1.400
C9:N10   1.360
N10:N11  1.349
N11:N12  1.294
N12:C13  1.377
C13:C14  1.403
C2-C15   1.535
C15-O16  1.399
O16-C17  1.427
C17-C18  1.515
C18-C19  1.499
C19:N20  1.338
N20:C21  1.331
C21:C22  1.392
C22:N23  1.330
N23:C24  1.334
C14:C6   1.382
C24-C15  1.518
C13:C9   1.393
C24:C19  1.396
C4-H25   1.086
C4-H26   1.086
N5-H27   1.007
C7-H28   1.082
C8-H29   1.080
N10-H30  1.003
C14-H31  1.079
C15-H32  1.090
C17-H33  1.091
C17-H34  1.086
C18-H35  1.090
C18-H36  1.092
C21-H37  1.082
C22-H38  1.081

angle       value (degrees)
O1-C2-O3    124.4
O1-C2-C15   124.8
O3-C2-C15   110.8
C2-O3-C4    115.0
O3-C4-N5    114.4
C4-N5-C6    120.6
N5-C6-C7    116.4
N5-C6-C14   123.0
C7-C6-C14   120.6
C6-C7-C8    122.7
C7-C8-C9    116.3
C8-C9-N10   134.7
C8-C9-C13   121.7
N10-C9-C13  103.5

O=[N+]([O-])/C(=C/[C@@H]1CNC[C@@H]2CCC[C@@H]21)n1ncnn1:

bond     length (Å)
O1=N2    1.220
N2-O3    1.218
N2-C4    1.472
C4=C5    1.329
C5-C6    1.488
C6-C7    1.539
C7-N8    1.451
N8-C9    1.458
C9-C10   1.528
C10-C11  1.528
C11-C12  1.543
C12-C13  1.547
C13-C14  1.538
C4-N15   1.403
N15:N16  1.329
N16:C17  1.320
C17:N18  1.355
N18:N19  1.301
C14-C6   1.539
N19:N15  1.333
C14-C10  1.533
C5-H20   1.083
C6-H21   1.094
C7-H22   1.093
C7-H23   1.090
N8-H24   1.013
C9-H25   1.090
C9-H26   1.094
C10-H27  1.093
C11-H28  1.090
C11-H29  1.090
C12-H30  1.089
C12-H31  1.088
C13-H32  1.091
C13-H33  1.089
C14-H34  1.093
C17-H35  1.074

angle       value (degrees)
O1-N2-O3    126.1
O1-N2-C4    117.1
O3-N2-C4    116.8
N2-C4-C5    121.4
N2-C4-N15   114.2
C5-C4-N15   124.3
C4-C5-C6    124.9
C5-C6-C7    110.4
C5-C6-C14   110.3
C7-C6-C14   111.3
C6-C7-N8    113.5
C7-N8-C9    111.7
N8-C9-C10   114.2
C9-C10-C11  111.9